Computed tautomeric equilibria (isolated molecules, 298.15 K, ±1.5 kJ/mol)

{"tautomer_a": "N#CCNC(=O)NCS", "tautomer_b": "N#CCNC(O)=NCS", "delta_h_a_to_b_kj_per_mol": 58.5, "delta_g_a_to_b_kj_per_mol": 60.9}
{"tautomer_a": "N#CCNC(=O)NCS", "tautomer_b": "N#CCN=C(O)NCS", "delta_h_a_to_b_kj_per_mol": 60.5, "delta_g_a_to_b_kj_per_mol": 62.6}
{"tautomer_a": "Cc1nc(CN)c(N)o1", "tautomer_b": "CC1=NC(CN)C(=N)O1", "delta_h_a_to_b_kj_per_mol": 4.5, "delta_g_a_to_b_kj_per_mol": 6.3}
{"tautomer_a": "Cc1nc(CN)c(N)o1", "tautomer_b": "C=C1NC(CN)C(=N)O1", "delta_h_a_to_b_kj_per_mol": 61.3, "delta_g_a_to_b_kj_per_mol": 63.8}
{"tautomer_a": "Cc1nc(CN)c(N)o1", "tautomer_b": "C=C1NC(CN)=C(N)O1", "delta_h_a_to_b_kj_per_mol": 110.4, "delta_g_a_to_b_kj_per_mol": 110.1}
{"tautomer_a": "NC(=O)C1C=CC1", "tautomer_b": "N=C(O)C1C=CC1", "delta_h_a_to_b_kj_per_mol": 46.4, "delta_g_a_to_b_kj_per_mol": 48.1}
{"tautomer_a": "NC(=O)C1C=CC1", "tautomer_b": "NC(O)=C1C=CC1", "delta_h_a_to_b_kj_per_mol": 96.5, "delta_g_a_to_b_kj_per_mol": 96.2}
{"tautomer_a": "O=CC(S)CCF", "tautomer_b": "OC=C(S)CCF", "delta_h_a_to_b_kj_per_mol": 18.7, "delta_g_a_to_b_kj_per_mol": 19.6}
{"tautomer_a": "O=CC(S)CCF", "tautomer_b": "OCC(=S)CCF", "delta_h_a_to_b_kj_per_mol": 32.0, "delta_g_a_to_b_kj_per_mol": 33.1}
{"tautomer_a": "O=CC(S)CCF", "tautomer_b": "OCC(S)=CCF", "delta_h_a_to_b_kj_per_mol": 45.8, "delta_g_a_to_b_kj_per_mol": 44.9}